Reaction energies (calculated, isolated molecules, 298.15 K, ±0.6 kcal/mol):

reaction: type, reaction enthalpy (kcal/mol)
- CON1CC(N)CC1=O + ClCl → CON1C(=O)CC(N)C1Cl + Cl: chlorination of a saturated carbon, -33.0
- CON1CC(N)CC1=O + ClCl → CON1CC(N)C(Cl)C1=O + Cl: chlorination of a saturated carbon, -27.3
- FC(F)c1nc[nH]n1 + O[N+](=O)[O-] → O=[N+]([O-])c1nc(C(F)F)n[nH]1 + O: nitration of the aromatic ring with nitric acid, -21.0
- FC(F)c1nc[nH]n1 + ClCl → FC(F)c1n[nH]c(Cl)n1 + Cl: chlorination of the aromatic ring, -26.3
- C1CC2NCNCC2N1 + ClCl → ClC12CNCNC1CCN2 + Cl: chlorination of a saturated carbon, -42.4
- C1CC2NCNCC2N1 + ClCl → ClC12CCNC1CNCN2 + Cl: chlorination of a saturated carbon, -39.4
- N#CCC1C=COC=C1 + BrBr → N#CCC1C=COC(Br)C1Br: addition of bromine to the C=C bond, -25.3
- N#CCC1C=COC=C1 + O → N#CCC1C=COCC1O: addition of water to the C=C bond, -7.3
- CC1CC(N)CCCN1 + ClCl → CC1(Cl)CC(N)CCCN1 + Cl: chlorination of a saturated carbon, -38.7
- CC1CC(N)CCCN1 + ClCl → CC1CC(N)CC(Cl)CN1 + Cl: chlorination of a saturated carbon, -32.9
- CSC1CCNCC1 + ClCl → CSC1CCNC(Cl)C1 + Cl: chlorination of a saturated carbon, -37.3
- CSC1CCNCC1 + OO → CS(=O)C1CCNCC1 + O: oxidation of the sulfur atom with hydrogen peroxide, -52.9
- O=Cc1nnn[nH]1 + NO → ON=Cc1nnn[nH]1 + O: oxime formation, -16.7
- O=Cc1nnn[nH]1 + [H][H] → OCc1nnn[nH]1: hydrogenation of the C=O bond, -19.4
- OC(CF)CBr + Cl → OC(CF)CCl + Br: exchange of bromine for chlorine, 2.2
- OC(CF)CBr + C → CBr + CC(O)CF: exchange of groups with methane, 2.9